## Conformers (calculated, isolated molecules, atoms numbered as in the SMILES, hydrogens last, ±0.1 kcal/mol)

### C[Si](C)(C)/C=C/C=C/C=C\[N+](=O)[O-]

conformer,shape,relative energy (kcal/mol)
1,C1-Si2-C5-C6 0°; C5-C6-C7-C8 -180°; C7-C8-C9-C10 -180°; C9-C10-N11-O12 180°,0.00
2,C1-Si2-C5-C6 121°; C5-C6-C7-C8 -18°; C7-C8-C9-C10 -178°; C9-C10-N11-O12 180°,2.98
3,C1-Si2-C5-C6 -125°; C5-C6-C7-C8 180°; C7-C8-C9-C10 22°; C9-C10-N11-O12 1°,6.13

### C[Si](C)(C)/C=C/C=C\C=C\[N+](=O)[O-]

conformer,shape,relative energy (kcal/mol)
1,C1-Si2-C5-C6 1°; C5-C6-C7-C8 180°; C7-C8-C9-C10 -179°; C9-C10-N11-O12 0°,0.00
2,C1-Si2-C5-C6 5°; C5-C6-C7-C8 -179°; C7-C8-C9-C10 179°; C9-C10-N11-O12 0°,0.03
3,C1-Si2-C5-C6 180°; C5-C6-C7-C8 -180°; C7-C8-C9-C10 180°; C9-C10-N11-O12 0°,1.15
4,C1-Si2-C5-C6 119°; C5-C6-C7-C8 42°; C7-C8-C9-C10 -172°; C9-C10-N11-O12 -1°,2.85

### C[Si](C)(C)/C=C/C=C/C=C/[Si](C)(C)C

conformer,shape,relative energy (kcal/mol)
1,C1-Si2-C5-C6 121°; C5-C6-C7-C8 -180°; C7-C8-C9-C10 -180°; C9-C10-Si11-C12 1°,0.00
2,C1-Si2-C5-C6 180°; C5-C6-C7-C8 180°; C7-C8-C9-C10 180°; C9-C10-Si11-C12 119°,1.14
3,C1-Si2-C5-C6 2°; C5-C6-C7-C8 -180°; C7-C8-C9-C10 25°; C9-C10-Si11-C12 120°,3.11